# Bond lengths and angles (calculated, isolated molecules, atoms numbered as in the SMILES, hydrogens last)

## N#C/C=C\C=N\C(N)=O

bond: length (Å)
N1#C2: 1.158
C2-C3: 1.430
C3=C4: 1.344
C4-C5: 1.453
C5=N6: 1.279
N6-C7: 1.444
C7-N8: 1.348
C7=O9: 1.210

angle: value (degrees)
N1-C2-C3: 178.7
C2-C3-C4: 123.0
C3-C4-C5: 123.5
C4-C5-N6: 119.2
C5-N6-C7: 113.6
N6-C7-N8: 109.7
N6-C7-O9: 125.3
N8-C7-O9: 124.9

## CSC1=CCC[C@H]1c1ccccc1

bond: length (Å)
C1-S2: 1.802
S2-C3: 1.747
C3=C4: 1.340
C4-C5: 1.503
C5-C6: 1.538
C6-C7: 1.550
C7-C8: 1.512
C8:C9: 1.395
C9:C10: 1.390
C10:C11: 1.391
C11:C12: 1.390
C12:C13: 1.391
C7-C3: 1.515
C13:C8: 1.395

angle: value (degrees)
C1-S2-C3: 101.4
S2-C3-C4: 124.1
S2-C3-C7: 123.4
C4-C3-C7: 112.0
C3-C4-C5: 111.7
C4-C5-C6: 102.7
C5-C6-C7: 105.9
C6-C7-C8: 113.5
C6-C7-C3: 101.8
C8-C7-C3: 112.9
C7-C8-C9: 121.5
C7-C8-C13: 119.8
C9-C8-C13: 118.6
C8-C9-C10: 120.6

## O=C(O)CC(=O)O/N=C/Cl

bond: length (Å)
O1=C2: 1.200
C2-O3: 1.344
C2-C4: 1.506
C4-C5: 1.506
C5=O6: 1.192
C5-O7: 1.372
O7-N8: 1.409
N8=C9: 1.269
C9-Cl10: 1.703

angle: value (degrees)
O1-C2-O3: 123.7
O1-C2-C4: 125.4
O3-C2-C4: 110.9
C2-C4-C5: 111.9
C4-C5-O6: 124.9
C4-C5-O7: 117.6
O6-C5-O7: 117.5
C5-O7-N8: 113.1
O7-N8-C9: 108.3
N8-C9-Cl10: 118.6